**Computed reaction thermochemistry (isolated molecules, 298.15 K, ±0.8 kcal/mol)**

reaction                                                                             type                                                            reaction enthalpy (kcal/mol)  ΔG (kcal/mol)
C=CC(S)OC(C)N ⇌ C=CC(S)OC(C)=N + [H][H]                                              reverse of the hydrogenation of the C=N bond                    12.2                          3.7
CC(=N)OC(S)C(C)Br ⇌ C=CC(S)OC(C)=N + Br                                              reverse of the addition of hydrogen bromide to the C=C bond     18.7                          7.9
CC(=N)OC(S)CCO ⇌ C=CC(S)OC(C)=N + O                                                  reverse of the addition of water to the C=C bond                11.5                          -0.3
CC(=N)OC(S)C(C)Cl ⇌ C=CC(S)OC(C)=N + Cl                                              reverse of the addition of hydrogen chloride to the C=C bond    16.5                          5.8
O=C(O)c1cccc(OCO)c1[N+](=O)[O-] + O ⇌ O=C(O)c1cccc(OCO)c1 + O[N+](=O)[O-]            reverse of the nitration of the aromatic ring with nitric acid  20.5                          18.6
COC(=O)c1cccc(OCO)c1 + O ⇌ O=C(O)c1cccc(OCO)c1 + CO                                  reverse of the esterification with methanol                     5.0                           3.7
O=COc1cccc(C(=O)O)c1 + [H][H] ⇌ O=C(O)c1cccc(OCO)c1                                  reverse of the loss of hydrogen from the alcohol                -8.1                          0.6
O=C(O)c1cccc(OCO)c1Cl + Cl ⇌ O=C(O)c1cccc(OCO)c1 + ClCl                              reverse of the chlorination of the aromatic ring                21.8                          21.1
N#Cc1ccnc(C(F)(F)F)c1Cl + Cl ⇌ N#Cc1ccnc(C(F)(F)F)c1 + ClCl                          reverse of the chlorination of the aromatic ring                22.9                          22.2
N#Cc1cc(C(F)(F)F)ncc1[N+](=O)[O-] + O ⇌ N#Cc1ccnc(C(F)(F)F)c1 + O[N+](=O)[O-]        reverse of the nitration of the aromatic ring with nitric acid  19.9                          18.5
C#N + Cc1ccnc(C(F)(F)F)c1 ⇌ N#Cc1ccnc(C(F)(F)F)c1 + C                                reverse of the exchange of groups with methane                  -3.9                          -2.8
N#Cc1cc(C(F)(F)F)ncc1Cl + Cl ⇌ N#Cc1ccnc(C(F)(F)F)c1 + ClCl                          reverse of the chlorination of the aromatic ring                26.1                          25.6
CCC(=O)ON=Cc1ccc(N)cc1 + CN ⇌ NCCC(=O)ON=Cc1ccc(N)cc1 + C                            reverse of the exchange of groups with methane                  -5.7                          -3.0
NCC(Cl)C(=O)ON=Cc1ccc(N)cc1 + Cl ⇌ NCCC(=O)ON=Cc1ccc(N)cc1 + ClCl                    reverse of the chlorination of a saturated carbon               26.1                          25.1
NCCC(=O)ON=Cc1ccc(N)c([N+](=O)[O-])c1 + O ⇌ NCCC(=O)ON=Cc1ccc(N)cc1 + O[N+](=O)[O-]  reverse of the nitration of the aromatic ring with nitric acid  32.0                          30.5
NCCC(=O)ON=Cc1ccc(N)cc1[N+](=O)[O-] + O ⇌ NCCC(=O)ON=Cc1ccc(N)cc1 + O[N+](=O)[O-]    reverse of the nitration of the aromatic ring with nitric acid  26.1                          24.5